Reaction enthalpies from bond strengths (calculated, isolated molecules, 298.15 K, bond dissociation enthalpies in kcal/mol, ±0.5 kcal/mol)

O=CCCC(=O)Cl + ammonia, N -> NCC(=O)Cl + acetaldehyde, CC=O; broken C-C in O=CCCC(=O)Cl 79.3, N-H in ammonia, N 107.2; formed C-N in NCC(=O)Cl 82.5, C-H in acetaldehyde, CC=O 95.3; ΔH 186.5 - 177.8 = 8.7 kcal/mol

CC(C)(C)C1COCS1 + hydrogen, [H][H] -> C1CSCO1 + isobutane, CC(C)C; broken C-C in CC(C)(C)C1COCS1 79.4, H-H in hydrogen, [H][H] 104.1; formed C-H in C1CSCO1 92.5, C-H in isobutane, CC(C)C 96.8; ΔH 183.5 - 189.3 = -5.8 kcal/mol